Vibrations (computed, isolated molecules, harmonic):

C=CO[C@H](/C=C\C1CCC1)CC(=O)O, C11H16O3

Vibrational wavenumbers, cm⁻¹: 23, 37, 51, 63, 72, 104, 136, 169, 182, 205, 250, 332, 336, 390, 408, 447, 541, 559, 593, 606, 647, 658, 701, 713, 764, 790, 800, 841, 897, 914, 914, 938, 954, 980, 981, 996, 1008, 1021, 1041, 1067, 1106, 1117, 1148, 1191, 1206, 1225, 1237, 1250, 1254, 1257, 1271, 1282, 1290, 1292, 1340, 1349, 1358, 1392, 1420, 1448, 1462, 1482, 1482, 1491, 1516, 1675, 1713, 1806, 3052, 3055, 3062, 3070, 3090, 3102, 3116, 3122, 3126, 3131, 3135, 3163, 3175, 3204, 3269, 3762
Zero-point energy: 159.9 kcal/mol
Entropy at 298.15 K (vibrations below 60 cm^-1 counted as 60): 510.1 J/(mol K)
Rotational constants (GHz): 0.841, 0.453, 0.359

C/C=N/OC(=O)CCCO, C6H11NO3

Vibrational wavenumbers, cm⁻¹: 25, 45, 85, 95, 151, 181, 200, 208, 301, 345, 352, 389, 510, 541, 546, 622, 749, 806, 866, 905, 913, 929, 975, 998, 1055, 1087, 1088, 1109, 1153, 1178, 1207, 1270, 1314, 1351, 1353, 1391, 1420, 1423, 1433, 1485, 1486, 1489, 1497, 1517, 1700, 1812, 3028, 3044, 3049, 3083, 3092, 3104, 3116, 3124, 3142, 3159, 3776
Zero-point energy: 109.0 kcal/mol
Entropy at 298.15 K (vibrations below 60 cm^-1 counted as 60): 440.0 J/(mol K)
Rotational constants (GHz): 3.341, 0.561, 0.537

C#Cc1nccc(CC)n1, C8H8N2

Vibrational wavenumbers, cm⁻¹: 38, 117, 130, 144, 226, 286, 336, 360, 472, 514, 545, 554, 657, 665, 695, 742, 796, 816, 859, 911, 1003, 1007, 1009, 1089, 1094, 1119, 1216, 1256, 1294, 1305, 1371, 1404, 1412, 1470, 1491, 1506, 1517, 1600, 1620, 2180, 3044, 3058, 3104, 3125, 3134, 3178, 3209, 3463
Zero-point energy: 88.8 kcal/mol
Entropy at 298.15 K (vibrations below 60 cm^-1 counted as 60): 395.1 J/(mol K)
Rotational constants (GHz): 2.349, 0.979, 0.729

N#C/C=C/c1cccc(Cc2ccccc2)c1, C16H13N

Vibrational wavenumbers, cm⁻¹: 6, 26, 39, 46, 85, 93, 177, 193, 250, 253, 304, 332, 389, 410, 421, 462, 472, 503, 558, 561, 628, 630, 634, 701, 712, 746, 782, 801, 836, 848, 860, 890, 925, 930, 950, 987, 988, 990, 998, 1007, 1015, 1019, 1021, 1050, 1099, 1114, 1172, 1175, 1188, 1199, 1201, 1233, 1251, 1284, 1317, 1333, 1343, 1351, 1361, 1365, 1475, 1484, 1492, 1520, 1534, 1627, 1634, 1652, 1655, 1674, 2270, 3037, 3081, 3168, 3170, 3171, 3175, 3182, 3183, 3187, 3197, 3201, 3204, 3209
Zero-point energy: 151.1 kcal/mol
Entropy at 298.15 K (vibrations below 60 cm^-1 counted as 60): 511.9 J/(mol K)
Rotational constants (GHz): 0.536, 0.321, 0.219

N#C/C=C\c1cccc(Cc2ccccc2)c1, C16H13N

Vibrational wavenumbers, cm⁻¹: 15, 25, 45, 51, 104, 154, 177, 186, 257, 284, 314, 368, 405, 410, 434, 464, 485, 515, 557, 584, 628, 650, 703, 715, 724, 746, 753, 777, 810, 837, 860, 904, 915, 927, 939, 944, 989, 990, 996, 1000, 1008, 1017, 1019, 1049, 1099, 1116, 1167, 1174, 1178, 1195, 1202, 1227, 1236, 1264, 1323, 1331, 1341, 1356, 1367, 1435, 1477, 1487, 1491, 1522, 1533, 1626, 1633, 1649, 1654, 1662, 2265, 3049, 3100, 3166, 3168, 3172, 3174, 3180, 3185, 3196, 3202, 3204, 3207, 3208
Zero-point energy: 151.5 kcal/mol
Entropy at 298.15 K (vibrations below 60 cm^-1 counted as 60): 501.6 J/(mol K)
Rotational constants (GHz): 0.706, 0.335, 0.250